Computed isomers (isolated molecules, 298.15 K):

C7H13OPS (±0.8 kJ/mol)

{"isomer": "CP(C)/C=C/C=C/[S@@](C)=O", "enthalpy_above_the_lowest_of_these_kj_per_mol": 0}
{"isomer": "CP(C)/C=C\\C=C\\[S@@](C)=O", "enthalpy_above_the_lowest_of_these_kj_per_mol": 7}
{"isomer": "CP(C)/C=C/C=C\\[S@@](C)=O", "enthalpy_above_the_lowest_of_these_kj_per_mol": 10}
{"isomer": "CP(C)/C=C\\C=C/[S@@](C)=O", "enthalpy_above_the_lowest_of_these_kj_per_mol": 15}

C10H11FO2 (±1 kJ/mol)

{"isomer": "COc1ccc([C@@H](O)/C=C/F)cc1", "enthalpy_above_the_lowest_of_these_kj_per_mol": 0}
{"isomer": "COc1ccc([C@@H](O)/C=C\\F)cc1", "enthalpy_above_the_lowest_of_these_kj_per_mol": 2}

C7H15NO2Si (±2 kJ/mol)

{"isomer": "C[Si](C)(C)CC(=O)NCC=O", "enthalpy_above_the_lowest_of_these_kj_per_mol": 0}
{"isomer": "C[Si](C)(C)CNC(=O)CC=O", "enthalpy_above_the_lowest_of_these_kj_per_mol": 22}
{"isomer": "C/C=N/OC(=O)C[Si](C)(C)C", "enthalpy_above_the_lowest_of_these_kj_per_mol": 142}

C8H10F3NO2 (±1 kJ/mol)

{"isomer": "CC(=O)N/C=C(\\OC(F)(F)F)C1CC1", "enthalpy_above_the_lowest_of_these_kj_per_mol": 0}
{"isomer": "CC(=O)N/C=C(/OC(F)(F)F)C1CC1", "enthalpy_above_the_lowest_of_these_kj_per_mol": 10}

C5H8N2O2 (±0.8 kJ/mol)

{"isomer": "NC/C=C/C=N/C(=O)O", "enthalpy_above_the_lowest_of_these_kj_per_mol": 0}
{"isomer": "NC/C=C/C=N\\C(=O)O", "enthalpy_above_the_lowest_of_these_kj_per_mol": 6}
{"isomer": "NC/C=C\\C=N\\C(=O)O", "enthalpy_above_the_lowest_of_these_kj_per_mol": 10}
{"isomer": "NC/C=C\\C=N/C(=O)O", "enthalpy_above_the_lowest_of_these_kj_per_mol": 18}

C9H15N5 (±1 kJ/mol)

{"isomer": "NC1(/C=N/c2nnc[nH]2)CCCCC1", "enthalpy_above_the_lowest_of_these_kj_per_mol": 0}
{"isomer": "NC1(/C=N\\c2nnc[nH]2)CCCCC1", "enthalpy_above_the_lowest_of_these_kj_per_mol": 19}

C11H19N5 (±1.1 kJ/mol)

{"isomer": "c1ncn(CC[C@@]23CCN[C@@H]2CCCN3)n1", "enthalpy_above_the_lowest_of_these_kj_per_mol": 0}
{"isomer": "c1ncn(CC[C@@]23CCN[C@H]2CCCN3)n1", "enthalpy_above_the_lowest_of_these_kj_per_mol": 23}

C5H7NO4 (±1.9 kJ/mol)

{"isomer": "COC(=O)CC(=O)/N=C\\O", "enthalpy_above_the_lowest_of_these_kj_per_mol": 0}
{"isomer": "C[C@@H]1C[C@@H]([N+](=O)[O-])C(=O)O1", "enthalpy_above_the_lowest_of_these_kj_per_mol": 250}
{"isomer": "CC(=O)/C=C/OC[N+](=O)[O-]", "enthalpy_above_the_lowest_of_these_kj_per_mol": 374}